## Geometry, calculated (isolated molecules, Å, at the energy minimum)

28
C9H16O2S
H 0.37 0.96 2.13
H -3.18 -2.04 1.69
H -1.76 -0.86 -1.09
H -0.59 1.29 -1.40
C 0.04 0.43 -1.16
H -2.16 -3.27 2.49
H -2.14 0.31 0.97
H -1.95 -2.95 0.75
O 0.31 -1.93 2.05
C 1.04 0.21 -2.28
C -0.84 -0.65 -0.54
S -0.99 -1.31 2.15
C 0.93 0.83 0.01
H 1.94 2.15 -2.78
H 1.25 2.85 -0.65
O -1.39 -0.71 3.39
C 2.06 1.36 -2.04
H 2.73 2.09 -0.06
H 0.60 0.25 -3.28
H -0.27 -1.58 -0.46
C -2.20 -2.51 1.71
H 3.08 0.99 -2.14
C 1.80 1.91 -0.61
H -0.55 2.01 1.06
C -1.12 -0.08 0.87
C -0.06 1.04 1.14
H 1.55 -0.04 0.25
H 1.52 -0.76 -2.16

Structure: CS(=O)(=O)C1C[C@@H]2CCC[C@H]2C1